# Conformers of CC#CCBCC#N, calculated (isolated molecules, atoms numbered as in the SMILES, hydrogens last, ±0.1 kcal/mol)

conformer	shape	relative energy (kcal/mol)
1	C3-C4-B5-C6 94°; C4-B5-C6-C7 -134°	0.00
2	C3-C4-B5-C6 93°; C4-B5-C6-C7 -11°	0.75
3	C3-C4-B5-C6 93°; C4-B5-C6-C7 -9°	0.84
4	C3-C4-B5-C6 0°; C4-B5-C6-C7 -179°	1.99
5	C3-C4-B5-C6 180°; C4-B5-C6-C7 0°	2.71